**Geometry (calculated, isolated molecules, Å, at the energy minimum)**

**C#Cc1ccc(/C=N\[C@@]2(Cl)COCO[C@@H]2CN)nc1, C13H14ClN3O2**

33
C13H14ClN3O2
C 1.32 -0.61 -0.90
H -1.04 0.52 -1.94
C -2.20 0.95 1.73
H -1.87 -1.19 -0.66
N 0.98 -1.65 0.01
C 2.84 -0.77 -1.14
H -0.24 1.68 4.38
O 1.22 0.02 -3.23
H 2.74 -1.29 -3.63
C -0.59 1.19 3.48
C -2.55 2.69 3.43
N -1.67 -1.51 -1.61
C 0.33 -1.57 1.10
H 2.97 0.43 -4.13
H 0.76 -1.87 -2.51
C 2.59 -0.23 -3.36
H -3.78 4.39 4.29
C 0.61 -0.81 -2.25
Cl 1.08 1.10 -0.34
C -3.21 3.59 3.89
C -0.38 -0.41 1.73
H 1.04 -0.20 3.34
H 3.00 -1.83 -1.38
H 0.25 -2.50 1.65
H 3.39 -0.51 -0.24
C -0.88 -0.50 -2.31
C 0.11 0.15 2.91
C -1.78 1.62 2.89
O 3.29 0.05 -2.18
H -1.13 -0.51 -3.36
H -3.13 1.25 1.25
N -1.53 -0.04 1.17
H -2.56 -1.63 -2.07

Rotational constants (GHz): 0.739, 0.204, 0.196

**C#Cc1ccc(/C=N\[C@@]2(Cl)COCO[C@H]2CN)nc1, C13H14ClN3O2**

33
C13H14ClN3O2
N 0.55 1.99 -0.28
H 4.00 2.04 -2.05
C 1.46 2.91 0.00
C -3.43 -1.23 1.45
H -2.23 -3.93 -0.96
H 1.19 3.65 0.74
H 5.12 5.62 0.36
C 2.73 2.97 -0.60
H -4.49 -1.34 1.24
N -0.88 -0.71 -0.85
C -0.83 -0.82 0.58
C -1.68 0.26 1.27
C 3.65 3.99 -0.23
H -1.16 -2.28 2.08
O -2.76 -2.25 0.78
O -3.05 0.04 1.00
H -0.90 -4.28 0.92
H 0.34 -3.25 0.24
C 0.87 1.07 -1.20
C -1.36 -2.20 1.01
C -0.16 0.06 -1.57
C 2.09 1.06 -1.89
H 2.28 0.32 -2.64
H -3.24 -1.30 2.53
N -1.24 -3.70 -1.04
H -1.41 1.24 0.90
C 3.04 2.02 -1.56
H -1.49 0.19 2.34
C 4.43 4.86 0.09
H -1.21 -2.85 -1.59
C -0.74 -3.40 0.29
H -0.32 -0.04 -2.64
Cl 0.84 -0.70 1.28

Rotational constants (GHz): 0.815, 0.188, 0.175

**C#CC/C=C/C=C/C=C/c1ccc(Cl)cc1, C15H13Cl**

29
C15H13Cl
C 1.23 1.46 2.41
H 1.61 0.11 5.51
C -0.79 -1.29 -1.21
C -1.79 -2.59 -3.04
C 1.68 0.82 4.71
H -1.77 -3.61 -4.91
C 1.84 2.69 2.67
H -2.14 0.22 -6.61
C -2.25 -1.62 -5.29
H 2.83 3.96 4.10
Cl 2.92 2.42 6.49
C -0.29 -0.13 -0.73
H -3.35 -3.13 -4.37
H 1.90 3.43 1.87
H 0.16 -0.83 1.26
H 0.75 2.04 0.38
H -1.83 -3.46 -2.39
C -2.19 -0.64 -5.99
C 2.27 2.06 4.93
C 0.71 1.20 1.07
C 1.16 0.53 3.45
H -0.83 -2.16 -0.56
C 2.36 3.00 3.92
H -1.25 -0.57 -3.21
C -2.31 -2.80 -4.43
H -0.25 0.73 -1.38
C 0.21 0.04 0.61
H 0.69 -0.43 3.30
C -1.29 -1.44 -2.56

Rotational constants (GHz): 2.485, 0.100, 0.096